Computed geometry (gas phase, Å, at the energy minimum):

C=C[C@H](OC/C=C\CC)[C@H]1CO1, C10H16O2:

28
C=C[C@H](OC/C=C\CC)[C@H]1CO1
H 1.1623 0.5130 -1.0416
C 1.0755 -2.1672 -1.8870
H -0.0575 3.5107 -1.8865
H -2.1800 1.7386 -0.5822
H -0.8784 -2.4996 -1.1893
C 1.5207 0.5259 -0.0111
O 1.4958 -0.7934 0.5345
H 0.9156 -2.6577 -2.8359
O -1.1754 -2.9760 1.6678
H 0.9261 -3.2146 1.4604
C -0.5712 -2.1716 2.6908
H -0.5717 -0.7198 0.5130
H 1.1561 1.6666 1.8224
H 2.0552 -1.7572 -1.6852
C -0.3954 2.0951 0.4946
H -1.0111 -1.1903 2.8183
H -1.4663 4.1116 -1.0187
C 0.1404 -2.4672 1.4542
C 0.7444 1.4850 0.8363
C 0.2480 -1.4335 0.3642
C -1.0831 3.2764 -1.6048
H -0.3172 -2.7074 3.5953
H -0.8393 2.7714 1.2191
H -0.7493 1.1554 -1.4025
H 2.5732 0.8048 -0.0238
C 0.0987 -2.0758 -0.9878
C -1.1368 1.9776 -0.8019
H -1.6793 3.1993 -2.5126

Rotational constants (GHz): 1.242, 0.526, 0.470

C=C[C@H](OC/C=C\CC)[C@@H]1CO1, C10H16O2:

28
C=C[C@H](OC/C=C\CC)[C@@H]1CO1
C 1.1073 -0.2236 0.7128
H -3.3078 0.9027 -1.3393
C -1.0752 -1.0876 1.0414
H -1.3901 -0.0673 1.2660
C -1.5243 1.5331 -2.3529
H -1.8265 1.1626 -3.3324
C 2.9574 -2.0350 1.0126
H 3.8909 -2.4023 0.6061
C 2.5501 -0.6627 0.7292
H 1.2049 1.0082 2.5221
H 2.1933 -2.7648 1.2353
C -1.4204 -1.4878 -0.3599
C -2.2288 0.7605 -1.2398
H -1.2222 -2.5268 -0.5976
H -1.7600 2.5953 -2.3073
H -0.4424 1.4202 -2.2796
H -1.9470 1.1664 -0.2694
O 0.3184 -1.2435 1.2971
C 0.5824 2.2154 0.9119
C -1.9175 -0.7022 -1.3201
H 0.5126 3.1259 1.4896
H -2.1089 -1.1579 -2.2875
H 0.8174 -0.0733 -0.3355
C 0.9616 1.0663 1.4677
H 3.2004 -0.0406 0.1223
H -1.5652 -1.7539 1.7497
H 0.3405 2.2763 -0.1417
O 3.0989 -1.0038 1.9992

Rotational constants (GHz): 1.427, 0.545, 0.470

C=C[C@H](OC/C=C\CC)N(C)C, C10H19NO:

31
C=C[C@H](OC/C=C\CC)N(C)C
C -2.7863 -0.6803 0.6067
C -2.9259 -1.5532 -0.6390
H -1.9906 -1.5863 -1.1984
C -0.7492 1.6712 -1.8371
H 0.0204 -1.1489 2.6407
H -2.5599 0.3452 0.3182
H 2.9713 1.9423 -1.2713
H -3.1821 -2.5769 -0.3660
H -3.7052 -1.1758 -1.2995
N 2.1507 0.0613 -0.8374
H -0.0807 1.3483 2.6673
C 2.5321 -1.1958 -0.2128
H 3.4683 1.2904 0.3047
O 0.9943 0.8721 1.0406
H 1.7180 -1.9125 -0.3129
H -1.3126 0.7532 -1.9500
H 2.7673 -1.0837 0.8521
H -3.7458 -0.6548 1.1294
H 0.1793 -0.3037 -0.4508
C 3.2290 1.0335 -0.7333
H 3.4072 -1.5943 -0.7240
H 4.1175 0.6113 -1.1998
H -1.1176 2.5461 -2.3534
C 0.8861 0.5264 -0.3491
C 0.3613 1.7118 -1.1043
H -1.0152 1.3660 1.1728
C -0.6606 -0.5936 2.0055
C -1.7407 -1.2225 1.5321
H -1.8838 -2.2587 1.8258
H 0.9038 2.6416 -0.9864
C -0.2505 0.8204 1.7296

Rotational constants (GHz): 1.243, 0.578, 0.517

C=C[C@H](OC/C=C/CC)OC(F)(F)F, C9H13F3O2:

27
C=C[C@H](OC/C=C/CC)OC(F)(F)F
H -2.8300 -2.4517 0.7012
H 0.0298 0.2628 -1.8839
H 4.1843 2.4241 1.7382
H -3.8998 0.3932 0.2782
C 0.2352 1.3703 -0.0620
C 1.4744 0.9494 0.1955
F 0.8660 -2.1350 -1.0673
C -0.5568 0.9270 -1.2474
H 4.1762 1.4774 0.2517
H -4.7636 -1.0152 1.1209
O -1.7789 0.2803 -0.8599
H -0.8835 1.7765 -1.8428
H -0.2512 2.0688 0.6115
H 1.9373 0.2440 -0.4895
C -3.8940 -0.6350 0.6063
C -0.3214 -2.7501 -1.2086
H -0.7393 -0.9876 0.3562
C -2.8454 -1.4193 0.3786
H 2.5903 0.5366 1.9516
O -1.3247 -1.8987 -1.4079
H 1.7154 2.0589 1.9909
C 3.5730 2.1239 0.8887
C 2.3079 1.4040 1.3506
F -0.2355 -3.5612 -2.2476
H 3.3203 3.0154 0.3164
F -0.4828 -3.4968 -0.1052
C -1.6033 -0.9620 -0.3144

Rotational constants (GHz): 0.809, 0.411, 0.317

C=C[C@H](OC/C=C\CC)OC(F)(F)F, C9H13F3O2:

27
C=C[C@H](OC/C=C\CC)OC(F)(F)F
H -1.8865 2.5209 1.9449
C 0.0384 -0.0633 2.0190
H 2.3476 -2.9745 0.4482
H -1.3998 3.5768 -0.2452
C -0.1964 1.2522 1.9923
C -0.8911 -0.4596 -2.3972
C -1.2509 1.9920 1.2307
H -0.0228 2.5034 -0.4804
C -0.7075 -1.1316 1.2872
F -1.7575 -0.8575 -3.3107
H 3.5306 -3.0277 -0.9796
C -0.6303 3.0057 0.2713
O 0.1922 -1.8951 0.4675
H -1.8966 1.3102 0.6816
H 2.0833 -1.5053 -2.2323
C 0.5544 -1.2669 -0.6920
H -1.5235 -0.7423 0.6795
H 0.0102 3.7061 0.8075
H 0.6242 -0.1831 -0.5549
F -1.4875 0.4870 -1.6500
C 2.6135 -2.6557 -0.5479
H 0.8618 -0.4269 2.6233
F 0.1267 0.1544 -3.0212
C 1.8284 -1.8305 -1.2327
O -0.5015 -1.5109 -1.6814
H -1.1191 -1.8580 1.9846
H 0.4597 1.8803 2.5877

Rotational constants (GHz): 0.717, 0.571, 0.389

C=C[C@H](OC/C=C/CC)P(C)C, C10H19OP:

31
C=C[C@H](OC/C=C/CC)P(C)C
H 4.1392 -1.1556 0.0119
H 1.4210 3.3938 -1.2874
H -2.5239 -3.1428 -1.1855
C -0.1674 2.9400 1.3041
H 0.9252 -1.7769 1.5147
H -3.2864 -0.4121 -2.3582
H -0.3616 3.9562 0.9624
C 1.5280 0.7046 1.3797
C -3.5301 -1.3682 -1.8946
O 0.4949 0.0573 0.6664
H 1.3137 0.6704 2.4582
C 0.0647 -1.1351 1.2931
H 3.6692 0.4405 1.7885
H -0.3421 2.9106 2.3793
H -0.8499 2.2519 0.8070
C 2.8779 0.0994 1.1308
C 3.1410 -0.7695 0.1562
H 2.3602 -1.1096 -0.5108
H 0.6775 1.7786 -1.1991
H -0.4131 -0.8931 2.2519
H -1.8050 -2.4242 -2.6162
H -1.2900 -2.7873 0.8258
H -0.8818 -0.5300 -1.1847
H -4.2241 -1.8929 -2.5498
C -0.8974 -1.8625 0.4140
C 1.5164 2.3914 -0.8717
H 2.4448 1.9569 -1.2396
C -1.2818 -1.4601 -0.7959
C -2.2666 -2.1911 -1.6535
H -4.0371 -1.1608 -0.9530
P 1.5847 2.5201 0.9563

Rotational constants (GHz): 1.093, 0.416, 0.357